**Calculated deprotonation enthalpies (gas phase, 298.15 K, from a machine-learned potential, ±2 kJ/mol)**

COC(C)CS(C)(=O)=O

{"ion_formed": "COC(C)[CH-]S(C)(=O)=O", "atom": "C", "deprotonation_enthalpy_kj_per_mol": 1515.0}
{"ion_formed": "[CH2-]S(=O)(=O)CC(C)OC", "atom": "C", "deprotonation_enthalpy_kj_per_mol": 1529.6}

COCC(C)NC(C)=O

{"ion_formed": "COCC(C)[N-]C(C)=O", "atom": "N", "deprotonation_enthalpy_kj_per_mol": 1497.9}
{"ion_formed": "[CH2-]C(=O)NC(C)COC", "atom": "C", "deprotonation_enthalpy_kj_per_mol": 1576.4}

COCC(C)S

{"ion_formed": "COCC(C)[S-]", "atom": "S", "deprotonation_enthalpy_kj_per_mol": 1467.8}